Calculated enthalpies of homolysis of CC#CC(O)C=CC (gas phase, 298.15 K, from a machine-learned potential, ±0.5 kcal/mol):

bond	radicals formed	enthalpy of homolysis (kcal/mol)
C-O	CC#C[CH]C=CC + hydroxyl radical ([OH])	71.5
C-H	CC#C[C](O)C=CC + hydrogen atom ([H])	72.5
C-C	CC#C[CH]O + [CH]=CC	85.7
C-H	[CH2]C=CC(O)C#CC + hydrogen atom ([H])	87.6
C-H	[CH2]C#CC(O)C=CC + hydrogen atom ([H])	91.1
C-C	[CH]=CC(O)C#CC + methyl radical ([CH3])	102.4
C-C	[C]#CC + CC=C[CH]O	103.7
O-H	CC#CC([O])C=CC + hydrogen atom ([H])	107.1
C-H	C[C]=CC(O)C#CC + hydrogen atom ([H])	108.9
C-H	CC#CC(O)[C]=CC + hydrogen atom ([H])	110.7
C-C	methyl radical ([CH3]) + [C]#CC(O)C=CC	125.7